# Electron affinities of radicals (computed, isolated molecules, 298.15 K, from a machine-learned potential, ±0.5 kcal/mol)

radical	anion	electron affinity (kcal/mol)
CP(C)[CH]C(=O)C1CCCC1	CP(C)[CH-]C(=O)C1CCCC1	49.5
CP(C)CC(=O)[C]1CCCC1	CP(C)CC(=O)[C-]1CCCC1	36.7
[CH2]S(=O)(=O)c1cccc(CN)n1	[CH2-]S(=O)(=O)c1cccc(CN)n1	56.8
CS(=O)(=O)c1cccc(C[NH])n1	CS(=O)(=O)c1cccc(C[NH-])n1	35.4